Calculated electron affinities of radicals (isolated molecules, 298.15 K, machine-learned potential, ±2 kJ/mol)

{"radical": "COc1cc2ccc([S])cc2o1", "anion": "COc1cc2ccc([S-])cc2o1", "electron_affinity_kj_per_mol": 214.0}